Enthalpies of homolysis, calculated (isolated molecules, 298.15 K, ±0.6 kcal/mol)

COCC(=O)CC(O)C1CO1:

bond	radicals formed	enthalpy of homolysis (kcal/mol)
O-H	COCC(=O)CC([O])C1CO1 + [H]	108.9
C-H	COCC(=O)CC(O)C1[CH]O1 + [H]	104.1
C-H	COCC(=O)CC(O)[C]1CO1 + [H]	103.6
C-H	[CH2]OCC(=O)CC(O)C1CO1 + [H]	97.2
C-O	COCC(=O)C[CH]C1CO1 + [OH]	94.9
C-H	COCC(=O)[CH]C(O)C1CO1 + [H]	92.5
C-C	COCC(=O)C[CH]O + [CH]1CO1	92.2
C-H	COCC(=O)C[C](O)C1CO1 + [H]	92.1
C-C	COC[C]=O + [CH2]C(O)C1CO1	85.1
C-H	CO[CH]C(=O)CC(O)C1CO1 + [H]	83.4
C-O	[CH3] + [O]CC(=O)CC(O)C1CO1	83.2
C-C	[CH2]OC + O=[C]CC(O)C1CO1	79.8
C-O	C[O] + [CH2]C(=O)CC(O)C1CO1	78.2
C-C	[CH2]C(=O)COC + O[CH]C1CO1	78.1

COCC(O)CC(C)=O:

bond	radicals formed	enthalpy of homolysis (kcal/mol)
O-H	COCC([O])CC(C)=O + [H]	107.2
C-O	COC[CH]CC(C)=O + [OH]	98.9
C-H	CO[CH]C(O)CC(C)=O + [H]	96.5
C-H	[CH2]OCC(O)CC(C)=O + [H]	96.4
C-H	[CH2]C(=O)CC(O)COC + [H]	96.4
C-H	COCC(O)[CH]C(C)=O + [H]	94.5
C-H	COC[C](O)CC(C)=O + [H]	94.2
C-O	C[O] + [CH2]C(O)CC(C)=O	86.9
C-C	COCC(O)C[C]=O + [CH3]	85.8
C-C	[CH2]C(O)COC + C[C]=O	85.5
C-C	[CH2]OC + CC(=O)C[CH]O	83.6
C-O	[CH3] + CC(=O)CC(O)C[O]	83.5
C-C	COC[CH]O + [CH2]C(C)=O	82.4

COc1ccc(C(O)CC(=O)CCCO)cc1:

bond	radicals formed	enthalpy of homolysis (kcal/mol)
C-H	COc1[c]cc(C(O)CC(=O)CCCO)cc1 + [H]	113.0
C-H	COc1c[c]c(C(O)CC(=O)CCCO)cc1 + [H]	111.3
O-H	COc1ccc(C([O])CC(=O)CCCO)cc1 + [H]	107.7
O-H	COc1ccc(C(O)CC(=O)CCC[O])cc1 + [H]	104.2
C-H	COc1ccc(C(O)CC(=O)C[CH]CO)cc1 + [H]	100.0
C-O	C[O] + O=C(CCCO)CC(O)c1cc[c]cc1	99.3
C-C	COc1cc[c]cc1 + O=C(C[CH]O)CCCO	98.7
C-H	[CH2]Oc1ccc(C(O)CC(=O)CCCO)cc1 + [H]	97.2
C-H	COc1ccc(C(O)CC(=O)CC[CH]O)cc1 + [H]	95.3
C-O	[CH2]CCC(=O)CC(O)c1ccc(OC)cc1 + [OH]	94.5
C-H	COc1ccc(C(O)[CH]C(=O)CCCO)cc1 + [H]	93.4
C-H	COc1ccc(C(O)CC(=O)[CH]CCO)cc1 + [H]	90.9
C-C	[CH2]CC(=O)CC(O)c1ccc(OC)cc1 + [CH2]O	87.5
C-C	[CH2]C(O)c1ccc(OC)cc1 + O=[C]CCCO	86.9
C-C	COc1ccc(C(O)C[C]=O)cc1 + [CH2]CCO	85.7
C-C	[CH2]C(=O)CC(O)c1ccc(OC)cc1 + [CH2]CO	84.7
C-O	COc1ccc([CH]CC(=O)CCCO)cc1 + [OH]	84.5
C-H	COc1ccc([C](O)CC(=O)CCCO)cc1 + [H]	82.3
C-C	COc1ccc([CH]O)cc1 + [CH2]C(=O)CCCO	72.2
C-O	[CH3] + [O]c1ccc(C(O)CC(=O)CCCO)cc1	63.1

COc1ccc(C(O)CC(=O)CO)cc1:

bond	radicals formed	enthalpy of homolysis (kcal/mol)
C-H	COc1[c]cc(C(O)CC(=O)CO)cc1 + [H]	113.2
C-H	COc1c[c]c(C(O)CC(=O)CO)cc1 + [H]	112.0
O-H	COc1ccc(C(O)CC(=O)C[O])cc1 + [H]	108.2
O-H	COc1ccc(C([O])CC(=O)CO)cc1 + [H]	107.6
C-O	C[O] + O=C(CO)CC(O)c1cc[c]cc1	101.9
C-C	COc1cc[c]cc1 + O=C(CO)C[CH]O	99.7
C-H	[CH2]Oc1ccc(C(O)CC(=O)CO)cc1 + [H]	97.6
C-H	COc1ccc(C(O)[CH]C(=O)CO)cc1 + [H]	94.4
C-O	[CH2]C(=O)CC(O)c1ccc(OC)cc1 + [OH]	89.8
C-C	[CH2]C(O)c1ccc(OC)cc1 + O=[C]CO	89.4
C-O	COc1ccc([CH]CC(=O)CO)cc1 + [OH]	84.7
C-H	COc1ccc([C](O)CC(=O)CO)cc1 + [H]	83.7
C-C	COc1ccc(C(O)C[C]=O)cc1 + [CH2]O	83.1
C-H	COc1ccc(C(O)CC(=O)[CH]O)cc1 + [H]	80.4
C-C	COc1ccc([CH]O)cc1 + [CH2]C(=O)CO	71.6
C-O	[CH3] + [O]c1ccc(C(O)CC(=O)CO)cc1	64.6

COc1ccc(C(O)CC(C)=O)cc1:

bond	radicals formed	enthalpy of homolysis (kcal/mol)
C-H	COc1c[c]c(C(O)CC(C)=O)cc1 + [H]	113.3
C-H	COc1[c]cc(C(O)CC(C)=O)cc1 + [H]	112.3
O-H	COc1ccc(C([O])CC(C)=O)cc1 + [H]	108.2
C-O	C[O] + CC(=O)CC(O)c1cc[c]cc1	101.8
C-C	COc1cc[c]cc1 + CC(=O)C[CH]O	99.6
C-H	[CH2]Oc1ccc(C(O)CC(C)=O)cc1 + [H]	97.5
C-H	[CH2]C(=O)CC(O)c1ccc(OC)cc1 + [H]	96.5
C-H	COc1ccc(C(O)[CH]C(C)=O)cc1 + [H]	94.6
C-C	[CH2]C(O)c1ccc(OC)cc1 + C[C]=O	86.9
C-C	COc1ccc(C(O)C[C]=O)cc1 + [CH3]	85.7
C-O	COc1ccc([CH]CC(C)=O)cc1 + [OH]	85.2
C-H	COc1ccc([C](O)CC(C)=O)cc1 + [H]	83.7
C-C	COc1ccc([CH]O)cc1 + [CH2]C(C)=O	72.3
C-O	[CH3] + CC(=O)CC(O)c1ccc([O])cc1	64.0

COc1ccc(CC(=O)CC(O)Cl)cc1:

bond	radicals formed	enthalpy of homolysis (kcal/mol)
C-H	COc1[c]cc(CC(=O)CC(O)Cl)cc1 + [H]	112.7
C-H	COc1c[c]c(CC(=O)CC(O)Cl)cc1 + [H]	112.6
O-H	COc1ccc(CC(=O)CC([O])Cl)cc1 + [H]	108.0
C-O	C[O] + O=C(Cc1cc[c]cc1)CC(O)Cl	102.3
C-O	COc1ccc(CC(=O)C[CH]Cl)cc1 + [OH]	98.5
C-C	COc1cc[c]cc1 + [CH2]C(=O)CC(O)Cl	98.3
C-H	[CH2]Oc1ccc(CC(=O)CC(O)Cl)cc1 + [H]	97.9
C-H	COc1ccc(CC(=O)C[C](O)Cl)cc1 + [H]	95.8
C-H	COc1ccc(CC(=O)[CH]C(O)Cl)cc1 + [H]	93.6
C-C	COc1ccc(C[C]=O)cc1 + [CH2]C(O)Cl	86.7
C-C	[CH2]C(=O)Cc1ccc(OC)cc1 + O[CH]Cl	84.7
C-H	COc1ccc([CH]C(=O)CC(O)Cl)cc1 + [H]	84.7
C-Cl	COc1ccc(CC(=O)C[CH]O)cc1 + [Cl]	83.7
C-C	[CH2]c1ccc(OC)cc1 + O=[C]CC(O)Cl	74.5
C-O	[CH3] + [O]c1ccc(CC(=O)CC(O)Cl)cc1	65.4